Heats of reaction (computed, gas phase, 298.15 K, machine-learned potential, ±3 kJ/mol):

reaction: ΔH (kJ/mol); Gibbs energy of reaction (kJ/mol)
COc1cncc(NC(C)=O)c1 + ClCl ⇌ CC(=O)Nc1cncc(OCCl)c1 + Cl: -123; -120
COc1cncc(O)c1 + ClCl ⇌ COc1cncc(O)c1Cl + Cl: -119; -117
COc1cncc(OC(C)=O)c1 + O[N+](=O)[O-] ⇌ COc1cncc(OC(C)=O)c1[N+](=O)[O-] + O: -88; -82